**Isomers, computed (isolated molecules, 298.15 K)**

**C7H6ClNO (±0.02 eV)**

isomer	enthalpy above the lowest of these (eV)
CC(=O)c1cccnc1Cl	0.000
O/C(Cl)=C\c1ccncc1	0.435
CC(=O)c1ncccc1Cl	0.073

**C6H14N2O2Si (±0.02 eV)**

isomer	enthalpy above the lowest of these (eV)
C[Si](C)(C)NC(=O)N[C@@H]1CO1	1.933
CC(=O)NC(=O)N[Si](C)(C)C	0.000
C[Si](C)(C)/C(CC(N)=O)=N/O	3.130
CO/C(CNC(C)=O)=N/C[SiH3]	3.861

**C5H8N2O3 (±0.009 eV)**

isomer	enthalpy above the lowest of these (eV)
CC(=O)C[C@@H]1N[C@H]1[N+](=O)[O-]	0.000
CC(=O)C[C@@H]1N[C@@H]1[N+](=O)[O-]	0.081

**C12H15N7O3S (±0.014 eV)**

isomer	enthalpy above the lowest of these (eV)
O=CN(c1cn[nH]c1/C=C/n1nccn1)S(=O)(=O)[C@@H]1CCCN1	0.044
O=CN(c1cn[nH]c1/C=C\n1nccn1)S(=O)(=O)[C@@H]1CCCN1	0.000